Bond lengths and angles of O=C(O)[C@H]1CCC[C@@H](c2ccccc2)C1, calculated (isolated molecules, atoms numbered as in the SMILES, hydrogens last)

| bond | length (Å) |
| --- | --- |
| O1=C2 | 1.204 |
| C2-O3 | 1.352 |
| C2-C4 | 1.505 |
| C4-C5 | 1.523 |
| C5-C6 | 1.524 |
| C6-C7 | 1.524 |
| C7-C8 | 1.531 |
| C8-C9 | 1.508 |
| C9:C10 | 1.397 |
| C10:C11 | 1.389 |
| C11:C12 | 1.392 |
| C12:C13 | 1.389 |
| C13:C14 | 1.392 |
| C8-C15 | 1.531 |
| C15-C4 | 1.535 |
| C14:C9 | 1.394 |

| angle | value (degrees) |
| --- | --- |
| O1-C2-O3 | 122.2 |
| O1-C2-C4 | 126.0 |
| O3-C2-C4 | 111.8 |
| C2-C4-C5 | 111.4 |
| C2-C4-C15 | 109.3 |
| C5-C4-C15 | 111.1 |
| C4-C5-C6 | 110.7 |
| C5-C6-C7 | 111.2 |
| C6-C7-C8 | 111.2 |
| C7-C8-C9 | 112.2 |
| C7-C8-C15 | 110.3 |
| C9-C8-C15 | 111.6 |
| C8-C9-C10 | 121.1 |
| C8-C9-C14 | 120.5 |